Enthalpies of homolysis, computed (gas phase, 298.15 K, ±0.5 kcal/mol):

O=C1CC(S)CCN1CO

| bond | radicals formed | enthalpy of homolysis (kcal/mol) |
| --- | --- | --- |
| C-S | O=C1C[CH]CCN1CO + sulfanyl radical ([SH]) | 73.9 |
| S-H | O=C1CC([S])CCN1CO + hydrogen atom ([H]) | 87.9 |
| C-H | O=C1CC(S)C[CH]N1CO + hydrogen atom ([H]) | 91.5 |
| C-O | [CH2]N1CCC(S)CC1=O + hydroxyl radical ([OH]) | 92.9 |
| C-H | O=C1CC(S)CCN1[CH]O + hydrogen atom ([H]) | 92.9 |
| C-H | O=C1C[C](S)CCN1CO + hydrogen atom ([H]) | 93.0 |
| C-H | O=C1[CH]C(S)CCN1CO + hydrogen atom ([H]) | 93.1 |
| C-N | O=C1CC(S)CC[N]1 + [CH2]O | 95.8 |
| C-H | O=C1CC(S)[CH]CN1CO + hydrogen atom ([H]) | 100.1 |
| O-H | [O]CN1CCC(S)CC1=O + hydrogen atom ([H]) | 107.3 |

FC(F)(F)c1cccc2ccc(C3CC3)cc12

| bond | radicals formed | enthalpy of homolysis (kcal/mol) |
| --- | --- | --- |
| C-H | FC(F)(F)c1cccc2ccc([C]3CC3)cc12 + hydrogen atom ([H]) | 96.8 |
| C-H | FC(F)(F)c1cccc2ccc(C3[CH]C3)cc12 + hydrogen atom ([H]) | 108.3 |
| C-C | F[C](F)F + [c]1cccc2ccc(C3CC3)cc12 | 110.1 |
| C-H | FC(F)(F)c1cccc2c[c]c(C3CC3)cc12 + hydrogen atom ([H]) | 112.3 |
| C-H | FC(F)(F)c1cccc2ccc(C3CC3)[c]c12 + hydrogen atom ([H]) | 112.5 |
| C-H | FC(F)(F)c1cccc2[c]cc(C3CC3)cc12 + hydrogen atom ([H]) | 113.1 |
| C-H | FC(F)(F)c1cc[c]c2ccc(C3CC3)cc12 + hydrogen atom ([H]) | 113.2 |
| C-C | FC(F)(F)c1cccc2cc[c]cc12 + [CH]1CC1 | 113.5 |
| C-H | FC(F)(F)c1c[c]cc2ccc(C3CC3)cc12 + hydrogen atom ([H]) | 113.5 |
| C-H | FC(F)(F)c1[c]ccc2ccc(C3CC3)cc12 + hydrogen atom ([H]) | 113.8 |
| C-F | fluorine atom ([F]) + F[C](F)c1cccc2ccc(C3CC3)cc12 | 118.6 |

NC(=O)C1CC([N+](=O)[O-])CCC1=O

| bond | radicals formed | enthalpy of homolysis (kcal/mol) |
| --- | --- | --- |
| C-N | NC(=O)C1C[CH]CCC1=O + O=[N+][O-] | 61.4 |
| C-C | N[C]=O + O=C1[CH]CC([N+](=O)[O-])CC1 | 79.5 |
| C-H | NC(=O)[C]1CC([N+](=O)[O-])CCC1=O + hydrogen atom ([H]) | 87.3 |
| C-H | NC(=O)C1CC([N+](=O)[O-])C[CH]C1=O + hydrogen atom ([H]) | 90.2 |
| C-H | NC(=O)C1C[C]([N+](=O)[O-])CCC1=O + hydrogen atom ([H]) | 95.9 |
| C-H | NC(=O)C1CC([N+](=O)[O-])[CH]CC1=O + hydrogen atom ([H]) | 98.3 |
| C-H | NC(=O)C1[CH]C([N+](=O)[O-])CCC1=O + hydrogen atom ([H]) | 99.6 |
| C-N | amino radical ([NH2]) + O=[C]C1CC([N+](=O)[O-])CCC1=O | 102.7 |
| N-H | [NH]C(=O)C1CC([N+](=O)[O-])CCC1=O + hydrogen atom ([H]) | 113.5 |

N=CCCC(=O)O

| bond | radicals formed | enthalpy of homolysis (kcal/mol) |
| --- | --- | --- |
| C-C | [CH2]C=N + [CH2]C(=O)O | 77.0 |
| C-H | N=C[CH]CC(=O)O + hydrogen atom ([H]) | 88.7 |
| C-C | [CH]=N + [CH2]CC(=O)O | 90.3 |
| N-H | [N]=CCCC(=O)O + hydrogen atom ([H]) | 90.9 |
| C-C | [CH2]CC=N + O=[C]O | 94.6 |
| C-H | N=CC[CH]C(=O)O + hydrogen atom ([H]) | 95.2 |
| C-H | N=[C]CCC(=O)O + hydrogen atom ([H]) | 96.5 |
| O-H | N=CCCC([O])=O + hydrogen atom ([H]) | 109.8 |
| C-O | N=CCC[C]=O + hydroxyl radical ([OH]) | 109.9 |

CS(=O)(=O)OCCF

| bond | radicals formed | enthalpy of homolysis (kcal/mol) |
| --- | --- | --- |
| C-S | methyl radical ([CH3]) + O=[S](=O)OCCF | 78.8 |
| O-S | C[S](=O)=O + [O]CCF | 81.8 |
| C-O | CS([O])(=O)=O + [CH2]CF | 87.8 |
| C-C | [CH2]OS(C)(=O)=O + [CH2]F | 91.8 |
| C-H | CS(=O)(=O)O[CH]CF + hydrogen atom ([H]) | 98.4 |
| C-H | CS(=O)(=O)OC[CH]F + hydrogen atom ([H]) | 100.2 |
| C-H | [CH2]S(=O)(=O)OCCF + hydrogen atom ([H]) | 104.9 |
| C-F | [CH2]COS(C)(=O)=O + fluorine atom ([F]) | 112.8 |

Clc1ncccc1C1CC1

| bond | radicals formed | enthalpy of homolysis (kcal/mol) |
| --- | --- | --- |
| C-Cl | chlorine atom ([Cl]) + [c]1ncccc1C1CC1 | 91.4 |
| C-H | Clc1ncccc1[C]1CC1 + hydrogen atom ([H]) | 97.4 |
| C-H | Clc1ncccc1C1[CH]C1 + hydrogen atom ([H]) | 108.4 |
| C-H | Clc1n[c]ccc1C1CC1 + hydrogen atom ([H]) | 108.6 |
| C-H | Clc1ncc[c]c1C1CC1 + hydrogen atom ([H]) | 111.9 |
| C-H | Clc1nc[c]cc1C1CC1 + hydrogen atom ([H]) | 113.9 |
| C-C | Clc1[c]cccn1 + [CH]1CC1 | 114.3 |

CN(C)C1=CC1S(C)=O

| bond | radicals formed | enthalpy of homolysis (kcal/mol) |
| --- | --- | --- |
| C-S | CN(C)C1=C[CH]1 + C[S]=O | 53.7 |
| C-S | CN(C)C1=CC1[S]=O + methyl radical ([CH3]) | 54.3 |
| C-N | methyl radical ([CH3]) + C[N]C1=CC1S(C)=O | 73.2 |
| C-H | CN(C)C1=C[C]1S(C)=O + hydrogen atom ([H]) | 91.5 |
| C-H | [CH2]N(C)C1=CC1S(C)=O + hydrogen atom ([H]) | 92.8 |
| C-N | C[N]C + CS(=O)C1[C]=C1 | 101.0 |
| C-H | [CH2]S(=O)C1C=C1N(C)C + hydrogen atom ([H]) | 101.4 |
| C-H | CN(C)C1=[C]C1S(C)=O + hydrogen atom ([H]) | 110.9 |

C#CCN(C)C(=O)Cc1ccccc1

| bond | radicals formed | enthalpy of homolysis (kcal/mol) |
| --- | --- | --- |
| C-C | C#CCN(C)[C]=O + benzyl radical ([CH2]c1ccccc1) | 73.9 |
| C-N | C#C[CH2] + C[N]C(=O)Cc1ccccc1 | 76.6 |
| C-H | C#C[CH]N(C)C(=O)Cc1ccccc1 + hydrogen atom ([H]) | 81.8 |
| C-H | C#CCN(C)C(=O)[CH]c1ccccc1 + hydrogen atom ([H]) | 86.7 |
| C-N | C#CC[N]C(=O)Cc1ccccc1 + methyl radical ([CH3]) | 89.9 |
| C-N | C#CC[N]C + O=[C]Cc1ccccc1 | 92.2 |
| C-H | C#CCN([CH2])C(=O)Cc1ccccc1 + hydrogen atom ([H]) | 93.7 |
| C-C | C#CCN(C)C([CH2])=O + phenyl radical ([c]1ccccc1) | 100.0 |
| C-H | C#CCN(C)C(=O)Cc1[c]cccc1 + hydrogen atom ([H]) | 112.5 |
| C-H | C#CCN(C)C(=O)Cc1c[c]ccc1 + hydrogen atom ([H]) | 112.6 |
| C-H | C#CCN(C)C(=O)Cc1cc[c]cc1 + hydrogen atom ([H]) | 112.9 |
| C-C | [C]#C + [CH2]N(C)C(=O)Cc1ccccc1 | 115.4 |
| C-H | [C]#CCN(C)C(=O)Cc1ccccc1 + hydrogen atom ([H]) | 133.0 |